Calculated positions (Å) and forces (kcal/mol/Å, ±0.2), a distorted molecule. Atoms in the order of the SMILES, hydrogens last

C[S@](=O)c1cc(OC(F)(F)F)on1

Energy above the relaxed shape: 93.8 kcal/mol

17
positions, forces
C 2.600 1.960 0.681 87.3 -36.3 -2.4
S 2.294 0.481 -0.378 162.5 83.1 -96.6
O 2.026 1.068 -1.754 -12.2 -20.9 25.9
C 1.018 -0.275 0.213 -76.0 32.3 46.5
C -0.184 -0.385 -0.539 29.7 -33.9 75.7
C -0.992 -0.928 0.346 38.9 2.5 110.8
O -2.151 -1.440 0.511 -101.0 6.1 -15.3
C -3.213 -1.199 -0.587 309.0 -59.9 -27.5
F -4.151 -1.812 -0.262 -181.7 -43.0 54.0
F -3.106 0.006 -0.935 -43.5 34.8 -14.4
F -2.542 -2.052 -1.540 -34.4 44.7 -7.8
O -0.373 -0.927 1.639 -4.2 1.6 -19.9
N 0.955 -0.399 1.527 -51.0 -42.2 -36.4
H 3.647 2.516 0.515 -60.4 -31.6 -12.3
H 1.752 2.519 0.651 -49.1 44.9 -2.7
H 2.750 1.492 1.620 -5.2 -4.4 30.1
H -0.459 -0.197 -1.458 -8.6 22.3 -107.5